Effects of one substituent, computed (isolated molecules, 298.15 K, from a machine-learned potential, ±0.6 kcal/mol):

**Bond dissociation enthalpy**

substituent: molecule, product, bond dissociation enthalpy (kcal/mol)
- methylthio: CCCNc1cccc(SC)c1, CCC[NH] + CSc1c[c]ccc1, 100.5
- H: CCCNc1ccccc1, CCC[NH] + [c]1ccccc1, 100.1
- phenyl: CCCNc1cccc(-c2ccccc2)c1, CCC[NH] + [c]1cccc(-c2ccccc2)c1, 100.3
- nitro: CCCNc1cccc([N+](=O)[O-])c1, CCC[NH] + O=[N+]([O-])c1c[c]ccc1, 102.3
- chloro: CCCNc1cccc(Cl)c1, CCC[NH] + Clc1c[c]ccc1, 101.0
- hydroxy: CCCNc1cccc(O)c1, CCC[NH] + Oc1c[c]ccc1, 100.5
- carboxy: CCCNc1cccc(C(=O)O)c1, CCC[NH] + O=C(O)c1c[c]ccc1, 101.2
- fluoro: CCCNc1cccc(F)c1, CCC[NH] + Fc1c[c]ccc1, 101.1
- ethyl: CCCNc1cccc(CC)c1, CCC[NH] + CCc1c[c]ccc1, 100.0
- hydroxymethyl: CCCNc1cccc(CO)c1, CCC[NH] + OCc1c[c]ccc1, 100.5
- methyl: CCCNc1cccc(C)c1, CCC[NH] + Cc1c[c]ccc1, 100.0
- ethynyl: C#Cc1cccc(NCCC)c1, C#Cc1c[c]ccc1 + CCC[NH], 100.7

- ethyl: CCc1cc2cccc(NC(C)=O)c2[nH]1, CCc1cc2cc[c]c(NC(C)=O)c2[nH]1 + [H], 113.3
- bromo: CC(=O)Nc1cccc2cc(Br)[nH]c12, CC(=O)Nc1[c]ccc2cc(Br)[nH]c12 + [H], 113.4
- fluoro: CC(=O)Nc1cccc2cc(F)[nH]c12, CC(=O)Nc1[c]ccc2cc(F)[nH]c12 + [H], 113.5
- mercapto: CC(=O)Nc1cccc2cc(S)[nH]c12, CC(=O)Nc1[c]ccc2cc(S)[nH]c12 + [H], 113.3
- methyl: CC(=O)Nc1cccc2cc(C)[nH]c12, CC(=O)Nc1[c]ccc2cc(C)[nH]c12 + [H], 113.3
- methoxy: COc1cc2cccc(NC(C)=O)c2[nH]1, COc1cc2cc[c]c(NC(C)=O)c2[nH]1 + [H], 113.5
- isopropyl: CC(=O)Nc1cccc2cc(C(C)C)[nH]c12, CC(=O)Nc1[c]ccc2cc(C(C)C)[nH]c12 + [H], 113.3
- hydroxymethyl: CC(=O)Nc1cccc2cc(CO)[nH]c12, CC(=O)Nc1[c]ccc2cc(CO)[nH]c12 + [H], 113.3
- amino: CC(=O)Nc1cccc2cc(N)[nH]c12, CC(=O)Nc1[c]ccc2cc(N)[nH]c12 + [H], 113.5
- formyl: CC(=O)Nc1cccc2cc(C=O)[nH]c12, CC(=O)Nc1[c]ccc2cc(C=O)[nH]c12 + [H], 113.3
- cyano: CC(=O)Nc1cccc2cc(C#N)[nH]c12, CC(=O)Nc1[c]ccc2cc(C#N)[nH]c12 + [H], 113.4
- acetyl: CC(=O)Nc1cccc2cc(C(C)=O)[nH]c12, CC(=O)Nc1[c]ccc2cc(C(C)=O)[nH]c12 + [H], 113.3

**Exchange of bromine for chlorine with Cl**

substituent: molecule, product, reaction enthalpy (kcal/mol)
- fluoromethyl: FCC(Br)COC(F)(F)F, FCC(Cl)COC(F)(F)F + Br, 2.1
- H: FC(F)(F)OCCBr, FC(F)(F)OCCCl + Br, 2.3
- methylsulfonyl: CS(=O)(=O)C(Br)COC(F)(F)F, CS(=O)(=O)C(Cl)COC(F)(F)F + Br, 2.2
- trifluoromethoxy: FC(F)(F)OCC(Br)OC(F)(F)F, FC(F)(F)OCC(Cl)OC(F)(F)F + Br, 1.2
- trifluoromethyl: FC(F)(F)OCC(Br)C(F)(F)F, FC(F)(F)OCC(Cl)C(F)(F)F + Br, 1.9
- dihydroxyboryl: OB(O)C(Br)COC(F)(F)F, OB(O)C(Cl)COC(F)(F)F + Br, 2.2